Calculated forces (kJ/mol/nm, ±9) and positions (nm), a distorted molecule. Atoms in the order of the SMILES, hydrogens last

c1ccc(OC[SiH2][C@H]2CO2)cc1:

Energy above the relaxed shape: 47.2 kJ/mol

atom Fx Fy Fz x y z
C1 -369 -1270 -569 -0.1579 -0.3102 0.1674
C2 -12 -283 -87 -0.1304 -0.2025 0.2501
C3 428 1233 -2080 -0.0914 -0.0844 0.1966
C4 358 1319 4523 -0.0800 -0.0704 0.0509
O5 -192 -226 -986 -0.0394 0.0538 0.0138
C6 -287 -502 -189 -0.0305 0.0736 -0.1285
Si7 968 109 -1722 0.0227 0.2492 -0.1548
C8 268 733 278 0.2041 0.2631 -0.1088
C9 1610 251 270 0.2651 0.1692 -0.0135
O10 -196 -61 764 0.2880 0.1559 -0.1570
C11 -523 -714 -3105 -0.1069 -0.1767 -0.0246
C12 39 64 2350 -0.1481 -0.2969 0.0288
H13 129 512 -447 -0.1879 -0.4054 0.2140
H14 -11 67 707 -0.1403 -0.2154 0.3550
H15 -9 -80 -37 -0.0696 0.0030 0.2568
H16 -278 359 203 0.0426 0.0028 -0.1731
H17 447 29 408 -0.1282 0.0555 -0.1789
H18 -463 453 459 -0.0571 0.3438 -0.0826
H19 -48 -201 947 0.0139 0.2796 -0.3058
H20 -328 -432 -76 0.2544 0.3613 -0.1137
H21 -1672 -476 -1067 0.3590 0.2001 0.0465
H22 164 25 -21 0.2032 0.0915 0.0300
H23 207 -15 342 -0.1073 -0.1682 -0.1336
H24 -228 -893 -864 -0.1720 -0.3786 -0.0320

Bond to hydrogen, length, relaxed length, force on H away from its neighbour:
C1–H13 0.1102 0.1080 -667
C2–H14 0.1062 0.1080 692
C3–H15 0.1083 0.1081 -87
C6–H16 0.1111 0.1095 -493
C6–H17 0.1114 0.1095 -581
Si7–H18 0.1433 0.1475 788
Si7–H19 0.1543 0.1478 -964
C8–H20 0.1104 0.1085 -530
C9–H21 0.1156 0.1083 -2039
C9–H22 0.1084 0.1082 -120
C11–H23 0.1093 0.1078 -343
C12–H24 0.1046 0.1082 1252